Binding of pairs of molecules, calculated (isolated molecules, best geometry found, against the relaxed molecules far apart, ±0.004 eV):

pair: energy gained on contact (eV)
C#C/C=C/O with CC#N (acetonitrile): 0.342
C#CCBr with F (hydrogen fluoride): 0.198